One bond to hydrogen stretched or pressed: computed positions (Å) and forces (meV/Å, ±9); atoms in the order of the SMILES, hydrogens last

molecule,bond,relaxed length (Å),length (Å),"force on H, away from its neighbour (meV/Å)",energy above the relaxed shape (meV)
CC#CCN(C)C(=O)Cc1ccc(C#N)cc1,C4–H22,1.091,0.960,6315,363
C=C[C@H](OC/C=C\CC#N)C(=C)C,C13–H26,1.090,1.003,3713,149

## CC#CCN(C)C(=O)Cc1ccc(C#N)cc1

atom x y z Fx Fy Fz
C1 0.851 2.756 1.471 -12 18 29
C2 -0.111 2.072 0.613 -69 -46 -66
C3 -0.903 1.492 -0.091 185 31 141
C4 -1.827 0.753 -0.959 4480 -3622 1699
N5 -1.195 0.250 -2.168 65 -113 -25
C6 -0.819 1.264 -3.138 -33 12 -9
C7 -0.606 -0.977 -2.260 12 2 -1
O8 0.125 -1.278 -3.190 4 -3 -6
C9 -0.879 -1.987 -1.153 29 -23 3
C10 -0.074 -1.671 0.085 2 2 -54
C11 1.280 -1.349 -0.033 1 2 -2
C12 2.021 -0.999 1.082 0 -2 11
C13 1.411 -0.970 2.339 -18 -5 6
C14 2.164 -0.564 3.490 -20 -14 -31
N15 2.770 -0.216 4.414 14 7 20
C16 0.066 -1.314 2.471 15 16 34
C17 -0.665 -1.662 1.344 -4 -9 17
H18 1.626 2.067 1.801 4 2 5
H19 1.325 3.579 0.941 -2 0 -1
H20 0.357 3.159 2.355 11 -13 -22
H21 -2.268 -0.069 -0.403 67 -67 24
H22 -2.548 1.329 -1.225 -4732 3787 -1775
H23 -0.019 1.897 -2.749 10 -7 1
H24 -1.686 1.886 -3.354 9 5 -10
H25 -0.480 0.771 -4.042 -5 13 14
H26 -1.938 -2.046 -0.909 -8 0 6
H27 -0.574 -2.947 -1.566 -11 23 9
H28 1.745 -1.357 -1.011 -5 -1 5
H29 3.066 -0.738 0.990 9 0 -3
H30 -0.399 -1.294 3.447 5 -1 -16
H31 -1.713 -1.916 1.447 1 6 -2

## C=C[C@H](OC/C=C\CC#N)C(=C)C

atom x y z Fx Fy Fz
C1 1.769 -1.669 -1.289 -5 10 0
C2 0.445 -1.545 -1.327 10 14 23
C3 -0.375 -0.753 -0.351 -5 6 -3
O4 0.504 -0.119 0.565 28 -12 3
C5 -0.140 0.846 1.382 -16 8 30
C6 -0.606 2.063 0.624 10 14 -40
C7 0.117 2.716 -0.287 -14 -18 32
C8 1.515 2.338 -0.704 7 -38 15
C9 2.329 3.525 -0.969 46 74 -20
N10 2.956 4.474 -1.178 -34 -53 11
C11 -1.373 -1.637 0.365 -75 -46 -62
C12 -2.679 -1.510 0.122 9 -26 21
C13 -0.810 -2.639 1.325 -1713 -1626 -2569
H14 2.354 -1.185 -0.521 -4 -1 0
H15 2.287 -2.259 -2.031 7 -3 0
H16 -0.132 -2.041 -2.097 -12 -15 -17
H17 -0.934 0.009 -0.908 3 2 -6
H18 -0.988 0.395 1.904 -2 3 -2
H19 0.601 1.125 2.132 -1 -4 -9
H20 -1.605 2.424 0.838 12 -6 6
H21 -0.312 3.575 -0.786 -9 10 -6
H22 1.494 1.731 -1.612 -4 2 3
H23 2.004 1.733 0.056 -12 9 -10
H24 -3.051 -0.764 -0.568 -7 28 -13
H25 -3.406 -2.156 0.597 16 11 -11
H26 -0.313 -2.178 2.064 1834 1715 2735
H27 -0.093 -3.291 0.825 -50 -32 -54
H28 -1.600 -3.248 1.759 -19 -29 -56